Conformers (computed, isolated molecules, atoms numbered as in the SMILES, hydrogens last, from a machine-learned potential, ±0.4 kJ/mol)

C#C[C@H]1S[C@H]2CC[C@H](NN)[C@@]2(NN)C[C@H]1F:

conformer	shape	energy above the lowest (kJ/mol)
1	C7-C8-N9-N10 165°; C8-N9-N10-H26 83°; C8-C11-N12-N13 78°; C11-N12-N13-H29 88°; C2 on C3 axial; C6 on C5 axial; C8 on C11 equatorial; N12 on C11 axial; F16 on C15 equatorial	0.00
2	C7-C8-N9-N10 155°; C8-N9-N10-H26 150°; C8-C11-N12-N13 62°; C11-N12-N13-H29 79°; C2 on C3 axial; C6 on C5 axial; C8 on C11 equatorial; N12 on C11 axial; F16 on C15 equatorial	2.76
3	C7-C8-N9-N10 149°; C8-N9-N10-H26 72°; C8-C11-N12-N13 173°; C11-N12-N13-H29 -162°; C2 on C3 axial; C6 on C5 axial; C8 on C11 equatorial; N12 on C11 axial; F16 on C15 equatorial	8.97
4	C7-C8-N9-N10 66°; C8-N9-N10-H26 -30°; C8-C11-N12-N13 49°; C11-N12-N13-H29 79°; C2 on C3 axial; C6 on C5 axial; C8 on C11 equatorial; N12 on C11 axial; F16 on C15 equatorial	10.15
5	C7-C8-N9-N10 70°; C8-N9-N10-H26 156°; C8-C11-N12-N13 48°; C11-N12-N13-H29 80°; C2 on C3 axial; C6 on C5 axial; C8 on C11 equatorial; N12 on C11 axial; F16 on C15 equatorial	10.67

C#C[C@H]1S[C@H]2CC[C@H](NN)[C@@]2(NN)C[C@@H]1F:

conformer	shape	energy above the lowest (kJ/mol)
1	C7-C8-N9-N10 73°; C8-N9-N10-H26 -161°; C8-C11-N12-N13 -162°; C11-N12-N13-H29 -148°; C2 on C3 equatorial; C6 on C5 equatorial; C8 on C11 axial; N12 on C11 equatorial; F16 on C15 equatorial	0.00
2	C7-C8-N9-N10 159°; C8-N9-N10-H26 -80°; C8-C11-N12-N13 67°; C11-N12-N13-H29 147°; C2 on C3 axial; C6 on C5 axial; C8 on C11 equatorial; N12 on C11 axial; F16 on C15 axial	0.72
3	C7-C8-N9-N10 58°; C8-N9-N10-H26 154°; C8-C11-N12-N13 71°; C11-N12-N13-H29 -158°	3.77
4	C7-C8-N9-N10 69°; C8-N9-N10-H26 84°; C8-C11-N12-N13 55°; C11-N12-N13-H29 152°; C2 on C3 axial; C6 on C5 axial; C8 on C11 equatorial; N12 on C11 axial; F16 on C15 axial	7.05
5	C7-C8-N9-N10 70°; C8-N9-N10-H26 32°; C8-C11-N12-N13 79°; C11-N12-N13-H29 -82°; C2 on C3 equatorial; C6 on C5 equatorial; C8 on C11 axial; N12 on C11 equatorial; F16 on C15 equatorial	8.28

C#C[C@H]1S[C@H]2CC[C@@H](NN)[C@]2(NN)C[C@H]1F:

conformer	shape	energy above the lowest (kJ/mol)
1	C7-C8-N9-N10 -179°; C8-N9-N10-H26 -91°; C8-C11-N12-N13 -86°; C11-N12-N13-H29 156°; C2 on C3 equatorial; C6 on C5 equatorial; C8 on C11 equatorial; N12 on C11 axial; F16 on C15 axial	0.00
2	C7-C8-N9-N10 53°; C8-N9-N10-H26 -154°; C8-C11-N12-N13 -86°; C11-N12-N13-H29 158°; C2 on C3 equatorial; C6 on C5 equatorial; C8 on C11 equatorial; N12 on C11 axial; F16 on C15 axial	20.94
3	C7-C8-N9-N10 47°; C8-N9-N10-H26 79°; C8-C11-N12-N13 -88°; C11-N12-N13-H29 160°; C2 on C3 equatorial; C6 on C5 equatorial; C8 on C11 equatorial; N12 on C11 axial; F16 on C15 axial	21.50
4	C7-C8-N9-N10 -68°; C8-N9-N10-H26 -31°; C8-C11-N12-N13 -82°; C11-N12-N13-H29 70°; C2 on C3 equatorial; C6 on C5 equatorial; C8 on C11 equatorial; N12 on C11 axial; F16 on C15 axial	24.52

C#C[C@H]1SC[C@]2(NC)CS[C@@H](C(=O)OC)C[C@H]2S1:

conformer	shape	energy above the lowest (kJ/mol)
1	C5-C6-N7-C8 -62°; S10-C11-C12-O13 117°; C11-C12-O14-C15 179°; C2 on C3 equatorial; N7 on C6 axial; C9 on C6 equatorial; C16 on C17 equatorial; C5 on C6 equatorial; N7 on C6 axial; C12 on C11 equatorial; S18 on C17 equatorial	0.00
2	C5-C6-N7-C8 -64°; S10-C11-C12-O13 9°; C11-C12-O14-C15 -179°; C2 on C3 equatorial; N7 on C6 axial; C9 on C6 equatorial; C16 on C17 equatorial; C5 on C6 equatorial; N7 on C6 axial; C12 on C11 equatorial; S18 on C17 equatorial	0.78
3	C5-C6-N7-C8 -63°; S10-C11-C12-O13 -119°; C11-C12-O14-C15 180°; C2 on C3 equatorial; N7 on C6 axial; C9 on C6 equatorial; C16 on C17 equatorial; C5 on C6 equatorial; N7 on C6 axial; C12 on C11 equatorial; S18 on C17 equatorial	2.04
4	C5-C6-N7-C8 -55°; S10-C11-C12-O13 89°; C11-C12-O14-C15 175°	4.49

C#C[C@H]1SC[C@H]2CCC[C@H](C(=O)Nc3ccc4c(c3)CC4)[C@H]21:

conformer	shape	energy above the lowest (kJ/mol)
1	C9-C10-C11-O12 -66°; C10-C11-N13-C14 170°; C11-N13-C14-C15 -156°; C5 on C6 axial; C11 on C10 equatorial; C3 on C22 equatorial	0.00
2	C9-C10-C11-O12 -66°; C10-C11-N13-C14 169°; C11-N13-C14-C15 24°; C5 on C6 axial; C11 on C10 equatorial; C3 on C22 equatorial	1.99
3	C9-C10-C11-O12 -37°; C10-C11-N13-C14 171°; C11-N13-C14-C15 -169°	11.32
4	C9-C10-C11-O12 92°; C10-C11-N13-C14 -172°; C11-N13-C14-C15 -8°; C5 on C6 axial; C11 on C10 equatorial; C3 on C22 equatorial	17.04

C#C[C@H]1SC[C@H]2CCC[C@H](C(=O)Nc3ccc4c(c3)CC4)[C@@H]21:

conformer	shape	energy above the lowest (kJ/mol)
1	C9-C10-C11-O12 -39°; C10-C11-N13-C14 172°; C11-N13-C14-C15 -162°; C5 on C6 equatorial; C11 on C10 axial; C3 on C22 equatorial	0.00
2	C9-C10-C11-O12 -39°; C10-C11-N13-C14 168°; C11-N13-C14-C15 25°; C5 on C6 equatorial; C11 on C10 axial; C3 on C22 equatorial	1.74
3	C9-C10-C11-O12 -68°; C10-C11-N13-C14 1°; C11-N13-C14-C15 -65°; C5 on C6 equatorial; C11 on C10 axial; C3 on C22 equatorial	13.67